**Isomers, calculated (isolated molecules, 298.15 K)**

C12H14F2N4O3S (±4 kJ/mol)

isomer	enthalpy above the lowest of these (kJ/mol)
CNc1nc(OC[C@](C)(O)Oc2ncns2)ccc1C(F)F	0.0
N[C@]1(F)S[C@@H]2[C@H](NC(=O)N(CO)c3ncccc3F)CO[C@@H]21	36.5

C8H11NO (±1.9 kJ/mol)

isomer	enthalpy above the lowest of these (kJ/mol)
CC(C)c1cccnc1O	0.0
CCc1cc(CO)ccn1	50.5
OCNCc1ccccc1	66.9
CCc1cnccc1OC	75.9
CC(=O)CC1C=CNC=C1	113.9
C#C[C@H]1CC[C@H](C(N)=O)C1	136.9
N#CCC=C=CCCCO	239.0
CC#CC/C(=N\C)[C@H]1CO1	366.3

C12H17NOS2 (±1.1 kJ/mol)

isomer	enthalpy above the lowest of these (kJ/mol)
c1csc(CO[C@]23CCSC[C@@H]2CCN3)c1	0.0
c1csc(CO[C@]23CCSC[C@H]2CCN3)c1	1.9

C14H14FN (±1.1 kJ/mol)

isomer	enthalpy above the lowest of these (kJ/mol)
C=C[C@H](F)C[C@H](C=C)c1ccc(C#N)cc1	0.0
C=C[C@H](F)C[C@@H](C=C)c1ccc(C#N)cc1	2.6

C16H20BrFN2 (±1.3 kJ/mol)

isomer	enthalpy above the lowest of these (kJ/mol)
CC[C@H]1CCc2cc(/C=C/[C@]3(Br)CCC[C@@H]3F)nnc21	0.0
CC[C@H]1CCc2cc(/C=C/[C@]3(Br)CCC[C@H]3F)nnc21	7.0
CC[C@H]1CCc2cc(/C=C\[C@]3(Br)CCC[C@@H]3F)nnc21	18.2
CC[C@H]1CCc2cc(/C=C\[C@]3(Br)CCC[C@H]3F)nnc21	23.7

C8H8O2 (±0.8 kJ/mol)

isomer	enthalpy above the lowest of these (kJ/mol)
O=C1C=CC=C[C@H]1[C@@H]1CO1	0.0
O=C1C=CC=C[C@H]1[C@H]1CO1	1.5

C9H17NO2S (±1 kJ/mol)

isomer	enthalpy above the lowest of these (kJ/mol)
CS(=O)(=O)[C@]12CCCC[C@H]1NCC2	0.0
CS(=O)(=O)[C@]12CCCC[C@@H]1NCC2	18.6

C11H11FO (±2 kJ/mol)

isomer	enthalpy above the lowest of these (kJ/mol)
CC(C)c1cc2ccc(F)cc2o1	0.0
CC(C)c1ccc2cc(F)oc2c1	20.3
CC(=O)C/C=C/c1cccc(F)c1	41.0
CC(=O)c1cccc(/C=C/CF)c1	41.3
CC(=O)Cc1cccc(/C=C\F)c1	45.7
CC(=O)c1cc(F)cc(C2CC2)c1	65.7
O=C(CC1CC1)c1cccc(F)c1	83.6
CC(=O)c1cc2c(cc1F)C[C@H]2C	86.5
O=C(CF)c1cccc(C2CC2)c1	97.6